Bond lengths and angles of CC(=O)N(C(=O)c1cnc(F)c2cnc(F)nc12)C1CCCC1, computed (isolated molecules, atoms numbered as in the SMILES, hydrogens last)

bond	length (Å)
C1-C2	1.505
C2=O3	1.211
C2-N4	1.402
N4-C5	1.389
C5=O6	1.215
C5-C7	1.494
C7:C8	1.372
C8:N9	1.362
N9:C10	1.285
C10-F11	1.330
C10:C12	1.414
C12:C13	1.408
C13:N14	1.314
N14:C15	1.342
C15-F16	1.319
C15:N17	1.297
N17:C18	1.359
N4-C19	1.473
C19-C20	1.538
C20-C21	1.527
C21-C22	1.530
C22-C23	1.533
C18:C7	1.419
C23-C19	1.550
C18:C12	1.406

angle	value (degrees)
C1-C2-O3	121.2
C1-C2-N4	117.5
O3-C2-N4	121.3
C2-N4-C5	120.7
C2-N4-C19	121.4
C5-N4-C19	117.5
N4-C5-O6	121.1
N4-C5-C7	119.7
O6-C5-C7	119.2
C5-C7-C8	117.4
C5-C7-C18	124.6
C8-C7-C18	117.7
C7-C8-N9	124.9
C8-N9-C10	116.5